Reaction enthalpies from bond strengths (calculated, gas phase, 298.15 K, bond dissociation enthalpies in kcal/mol, ±0.5 kcal/mol)

COC1CCC(S)CC1 + OO -> O + COC1(O)CCC(S)CC1; broken H-C in COC1CCC(S)CC1 95.1, O-O in OO 50.1; formed H-O in O 118.6, C-O in COC1(O)CCC(S)CC1 99.7; ΔH 145.2 - 218.3 = -73.1 kcal/mol

C=CC(C=O)C1CC1 + ClCl -> C=CC(C=O)C1CC1Cl + Cl; broken C-H in C=CC(C=O)C1CC1 108.9, Cl-Cl in ClCl 57.8; formed C-Cl in C=CC(C=O)C1CC1Cl 91.5, H-Cl in Cl 103.0; ΔH 166.7 - 194.5 = -27.8 kcal/mol